Bond dissociation enthalpy by substituent, calculated (isolated molecules, 298.15 K, ±2 kJ/mol)

| substituent | molecule | product | bond dissociation enthalpy (kJ/mol) |
| --- | --- | --- | --- |
| dimethylamino | COc1ccc(C(N)(O)CN(C)C)cc1 | COc1ccc(C([NH])(O)CN(C)C)cc1 + [H] | 426.6 |
| cyclobutyl | COc1ccc(C(N)(O)CC2CCC2)cc1 | COc1ccc(C([NH])(O)CC2CCC2)cc1 + [H] | 428.3 |
| chloromethyl | COc1ccc(C(N)(O)CCCl)cc1 | COc1ccc(C([NH])(O)CCCl)cc1 + [H] | 429.4 |
| silyl | COc1ccc(C(N)(O)C[SiH3])cc1 | COc1ccc(C([NH])(O)C[SiH3])cc1 + [H] | 429.5 |
| carbamoyl | COc1ccc(C(N)(O)CC(N)=O)cc1 | COc1ccc(C([NH])(O)CC(N)=O)cc1 + [H] | 429.7 |
| H | COc1ccc(C(C)(N)O)cc1 | COc1ccc(C(C)([NH])O)cc1 + [H] | 429.8 |

| substituent | molecule | product | bond dissociation enthalpy (kJ/mol) |
| --- | --- | --- | --- |
| fluoro | NC(=O)CCCCCF | [CH2]C(N)=O + [CH2]CCCF | 359.9 |
| H | CCCCCC(N)=O | [CH2]CCC + [CH2]C(N)=O | 360.8 |
| cyclopropyl | NC(=O)CCCCCC1CC1 | [CH2]C(N)=O + [CH2]CCCC1CC1 | 360.9 |
| vinyl | C=CCCCCCC(N)=O | [CH2]CCCC=C + [CH2]C(N)=O | 361.6 |
| ethynyl | C#CCCCCCC(N)=O | C#CCCC[CH2] + [CH2]C(N)=O | 362.1 |
| chloro | NC(=O)CCCCCCl | [CH2]C(N)=O + [CH2]CCCCl | 362.3 |
| methoxycarbonyl | COC(=O)CCCCCC(N)=O | [CH2]CCCC(=O)OC + [CH2]C(N)=O | 364.0 |
| hydroxy | NC(=O)CCCCCO | [CH2]C(N)=O + [CH2]CCCO | 364.6 |
| phenyl | NC(=O)CCCCCc1ccccc1 | [CH2]C(N)=O + [CH2]CCCc1ccccc1 | 366.2 |
| acetoxy | CC(=O)OCCCCCC(N)=O | [CH2]CCCOC(C)=O + [CH2]C(N)=O | 366.5 |
| hydroxymethyl | NC(=O)CCCCCCO | [CH2]C(N)=O + [CH2]CCCCO | 367.5 |
| acetamido | CC(=O)NCCCCCC(N)=O | [CH2]CCCNC(C)=O + [CH2]C(N)=O | 377.2 |

| substituent | molecule | product | bond dissociation enthalpy (kJ/mol) |
| --- | --- | --- | --- |
| dimethylamino | CC(CCN(C)C)C(=O)OO | [CH2]C(CCN(C)C)C(=O)OO + [H] | 426.2 |
| benzyl | CC(CCCc1ccccc1)C(=O)OO | [CH2]C(CCCc1ccccc1)C(=O)OO + [H] | 428.4 |
| H | CCC(C)C(=O)OO | [CH2]C(CC)C(=O)OO + [H] | 429.4 |
| fluoro | CC(CCF)C(=O)OO | [CH2]C(CCF)C(=O)OO + [H] | 429.4 |
| methyl | CCCC(C)C(=O)OO | [CH2]C(CCC)C(=O)OO + [H] | 429.5 |
| chloro | CC(CCCl)C(=O)OO | [CH2]C(CCCl)C(=O)OO + [H] | 429.5 |
| hydroxymethyl | CC(CCCO)C(=O)OO | [CH2]C(CCCO)C(=O)OO + [H] | 429.6 |
| carboxy | CC(CCC(=O)O)C(=O)OO | [CH2]C(CCC(=O)O)C(=O)OO + [H] | 429.8 |